Conformers, calculated (isolated molecules, atoms numbered as in the SMILES, hydrogens last, ±0.4 kJ/mol):

**C=C[C@H](O/C=C\O)c1ccncc1**

conformer: shape, ΔE (kJ/mol)
- 1: C1-C2-C3-O4 -124°; C2-C3-O4-C5 168°; C3-O4-C5-C6 -143°; C5-C6-O7-H20 1°; C2-C3-C8-C9 -87°, 0.00
- 2: C1-C2-C3-O4 -1°; C2-C3-O4-C5 173°; C3-O4-C5-C6 146°; C5-C6-O7-H20 2°; C2-C3-C8-C9 -95°, 0.78
- 3: C1-C2-C3-O4 -122°; C2-C3-O4-C5 65°; C3-O4-C5-C6 -160°; C5-C6-O7-H20 -2°; C2-C3-C8-C9 -96°, 2.81
- 4: C1-C2-C3-O4 127°; C2-C3-O4-C5 77°; C3-O4-C5-C6 -127°; C5-C6-O7-H20 0°; C2-C3-C8-C9 -88°, 3.77
- 5: C1-C2-C3-O4 -117°; C2-C3-O4-C5 -61°; C3-O4-C5-C6 138°; C5-C6-O7-H20 -1°; C2-C3-C8-C9 155°, 4.46

**CC(C)(C)N[C@]1(O[C@@H](OC(F)(F)F)c2ccncn2)CCCN1**

- 1: C1-C2-N5-C6 -44°; C2-N5-C6-O7 67°; N5-C6-O7-C8 82°; C6-O7-C8-O9 104°; O7-C8-O9-C10 -155°, 0.00
- 2: C1-C2-N5-C6 170°; C2-N5-C6-O7 52°; N5-C6-O7-C8 167°; C6-O7-C8-O9 90°; O7-C8-O9-C10 56°, 15.01
- 3: C1-C2-N5-C6 80°; C2-N5-C6-O7 64°; N5-C6-O7-C8 81°; C6-O7-C8-O9 98°; O7-C8-O9-C10 -158°, 15.93
- 4: C1-C2-N5-C6 -85°; C2-N5-C6-O7 166°; N5-C6-O7-C8 76°; C6-O7-C8-O9 140°; O7-C8-O9-C10 -93°; hydrogen bond N5-H···N19 2.19 Å, 17.00
- 5: C1-C2-N5-C6 -47°; C2-N5-C6-O7 71°; N5-C6-O7-C8 86°; C6-O7-C8-O9 166°; O7-C8-O9-C10 -92°, 19.64

**CC(=O)CCOC(=O)/C=C\F**

- 1: C1-C2-C4-C5 -174°; C2-C4-C5-O6 -175°; C4-C5-O6-C7 -79°; C5-O6-C7-O8 1°; O6-C7-C9-C10 -2°, 0.00
- 2: C1-C2-C4-C5 156°; C2-C4-C5-O6 -69°; C4-C5-O6-C7 176°; C5-O6-C7-O8 3°; O6-C7-C9-C10 0°, 0.23
- 3: C1-C2-C4-C5 164°; C2-C4-C5-O6 -68°; C4-C5-O6-C7 -80°; C5-O6-C7-O8 0°; O6-C7-C9-C10 180°, 0.57
- 4: C1-C2-C4-C5 -161°; C2-C4-C5-O6 70°; C4-C5-O6-C7 -178°; C5-O6-C7-O8 -3°; O6-C7-C9-C10 178°, 1.98
- 5: C1-C2-C4-C5 -179°; C2-C4-C5-O6 -180°; C4-C5-O6-C7 179°; C5-O6-C7-O8 0°; O6-C7-C9-C10 -3°, 2.10

**O=N[C@H](CB(O)O)c1ccco1**

- 1: O1-N2-C3-C4 -110°; N2-C3-C4-B5 180°; C3-C4-B5-O6 21°; C4-B5-O6-H16 1°; C4-B5-O7-H17 -178°, 0.00
- 2: O1-N2-C3-C4 117°; N2-C3-C4-B5 168°; C3-C4-B5-O6 -147°; C4-B5-O6-H16 -178°; C4-B5-O7-H17 3°, 1.03
- 3: O1-N2-C3-C4 2°; N2-C3-C4-B5 176°; C3-C4-B5-O6 -65°; C4-B5-O6-H16 178°; C4-B5-O7-H17 -2°, 3.06

**C=CCCC(=O)OC=C**

- 1: C1-C2-C3-C4 -115°; C2-C3-C4-C5 -67°; C3-C4-C5-O6 -13°; C4-C5-O7-C8 177°; C5-O7-C8-C9 180°, 0.00
- 2: C1-C2-C3-C4 -117°; C2-C3-C4-C5 -178°; C3-C4-C5-O6 2°; C4-C5-O7-C8 179°; C5-O7-C8-C9 -180°, 0.74
- 3: C1-C2-C3-C4 0°; C2-C3-C4-C5 -180°; C3-C4-C5-O6 0°; C4-C5-O7-C8 -180°; C5-O7-C8-C9 -180°, 0.95
- 4: C1-C2-C3-C4 110°; C2-C3-C4-C5 -67°; C3-C4-C5-O6 -45°; C4-C5-O7-C8 179°; C5-O7-C8-C9 179°, 1.42
- 5: C1-C2-C3-C4 -2°; C2-C3-C4-C5 -70°; C3-C4-C5-O6 -41°; C4-C5-O7-C8 179°; C5-O7-C8-C9 178°, 1.62

**C[Si](C)(C)[C@H]1Cc2nnc(O)nc2[C@H]1/N=N/c1nnsn1**

- 1: C1-Si2-C5-C6 -50°; N9-C10-O11-H34 0°; C13-C14-N15-N16 -119°; N15-N16-C17-N18 30°, 0.00
- 2: C1-Si2-C5-C6 60°; N9-C10-O11-H34 0°; C13-C14-N15-N16 -124°; N15-N16-C17-N18 172°, 0.62
- 3: C1-Si2-C5-C6 65°; N9-C10-O11-H34 180°; C13-C14-N15-N16 -124°; N15-N16-C17-N18 166°, 5.85
- 4: C1-Si2-C5-C6 178°; N9-C10-O11-H34 180°; C13-C14-N15-N16 -127°; N15-N16-C17-N18 161°, 6.30